Computed reaction thermochemistry (isolated molecules, 298.15 K, ±3 kJ/mol)

{"reaction": "N#Cc1c[nH]c(Br)n1 + C ⇌ C#N + Cc1c[nH]c(Br)n1", "type": "exchange of groups with methane", "heat_of_reaction_kj_per_mol": 23, "gibbs_energy_of_reaction_kj_per_mol": 20}
{"reaction": "N#Cc1c[nH]c(Br)n1 + ClCl ⇌ N#Cc1nc(Br)[nH]c1Cl + Cl", "type": "chlorination of the aromatic ring", "heat_of_reaction_kj_per_mol": -102, "gibbs_energy_of_reaction_kj_per_mol": -100}
{"reaction": "N#Cc1c[nH]c(C(N)=O)n1 + O ⇌ N + N#Cc1c[nH]c(C(=O)O)n1", "type": "hydrolysis of the C(=O)-N bond", "heat_of_reaction_kj_per_mol": 26, "gibbs_energy_of_reaction_kj_per_mol": 27}
{"reaction": "N#Cc1c[nH]c(C(N)=O)n1 + O[N+](=O)[O-] ⇌ N#Cc1nc(C(N)=O)[nH]c1[N+](=O)[O-] + O", "type": "nitration of the aromatic ring with nitric acid", "heat_of_reaction_kj_per_mol": -87, "gibbs_energy_of_reaction_kj_per_mol": -82}